# Computed conformers (gas phase, atoms numbered as in the SMILES, hydrogens last, from a machine-learned potential, ±0.1 kcal/mol)

## CC(=O)CSCN(C)C

conformer: shape | relative energy (kcal/mol)
- 1: C1-C2-C4-S5 -81°; C2-C4-S5-C6 -64°; C4-S5-C6-N7 -93°; S5-C6-N7-C8 65° | 0.00
- 2: C1-C2-C4-S5 -84°; C2-C4-S5-C6 -72°; C4-S5-C6-N7 -64°; S5-C6-N7-C8 -76° | 0.11
- 3: C1-C2-C4-S5 66°; C2-C4-S5-C6 53°; C4-S5-C6-N7 -74°; S5-C6-N7-C8 -78° | 0.41
- 4: C1-C2-C4-S5 -140°; C2-C4-S5-C6 76°; C4-S5-C6-N7 -55°; S5-C6-N7-C8 166° | 1.51
- 5: C1-C2-C4-S5 81°; C2-C4-S5-C6 67°; C4-S5-C6-N7 163°; S5-C6-N7-C8 64° | 1.83

## CS(=O)(=O)C1=C[C@H](C2CCC2)C1

- 1: C1-S2-C5-C6 -115°; C6-C7-C8-C9 78° | 0.00
- 2: C1-S2-C5-C6 -115°; C6-C7-C8-C9 -52° | 0.22
- 3: C1-S2-C5-C6 111°; C6-C7-C8-C9 -159° | 0.22
- 4: C1-S2-C5-C6 114°; C6-C7-C8-C9 180° | 0.49
- 5: C1-S2-C5-C6 -1°; C6-C7-C8-C9 79° | 0.94